## Hydration of the carbonyl group with O by substituent, computed (isolated molecules, 298.15 K, ±2 kJ/mol)

{"substituent": "cyano", "molecule": "N#CC(C=O)CCF", "product": "N#CC(CCF)C(O)O", "reaction_enthalpy_kj_per_mol": -38}
{"substituent": "carbamoyl", "molecule": "NC(=O)C(C=O)CCF", "product": "NC(=O)C(CCF)C(O)O", "reaction_enthalpy_kj_per_mol": -33}
{"substituent": "mercapto", "molecule": "O=CC(S)CCF", "product": "OC(O)C(S)CCF", "reaction_enthalpy_kj_per_mol": -33}
{"substituent": "propynyl", "molecule": "CC#CC(C=O)CCF", "product": "CC#CC(CCF)C(O)O", "reaction_enthalpy_kj_per_mol": -31}
{"substituent": "methyl", "molecule": "CC(C=O)CCF", "product": "CC(CCF)C(O)O", "reaction_enthalpy_kj_per_mol": -27}
{"substituent": "H", "molecule": "O=CCCCF", "product": "OC(O)CCCF", "reaction_enthalpy_kj_per_mol": -26}
{"substituent": "cyclobutyl", "molecule": "O=CC(CCF)C1CCC1", "product": "OC(O)C(CCF)C1CCC1", "reaction_enthalpy_kj_per_mol": -24}
{"substituent": "dimethylphosphino", "molecule": "CP(C)C(C=O)CCF", "product": "CP(C)C(CCF)C(O)O", "reaction_enthalpy_kj_per_mol": -17}